Conformers, calculated (isolated molecules, atoms numbered as in the SMILES, hydrogens last, from a machine-learned potential, ±0.1 kcal/mol):

O=C(NC1CCCC1)N[C@H]1CCC[C@H]([N+](=O)[O-])C1:

conformer	shape	ΔE (kcal/mol)
1	O1-C2-N3-C4 1°; C2-N3-C4-C5 -76°; O1-C2-N9-C10 165°; C2-N9-C10-C11 170°; C13-C14-N15-O16 46°; N9 on C10 equatorial; N15 on C14 axial	0.00
2	O1-C2-N3-C4 10°; C2-N3-C4-C5 -167°; O1-C2-N9-C10 9°; C2-N9-C10-C11 -68°; C13-C14-N15-O16 51°; N9 on C10 equatorial; N15 on C14 axial	1.00
3	O1-C2-N3-C4 9°; C2-N3-C4-C5 -79°; O1-C2-N9-C10 9°; C2-N9-C10-C11 -68°; C13-C14-N15-O16 -125°; N9 on C10 equatorial; N15 on C14 axial	1.12
4	O1-C2-N3-C4 10°; C2-N3-C4-C5 -80°; O1-C2-N9-C10 12°; C2-N9-C10-C11 74°; C13-C14-N15-O16 27°; N9 on C10 equatorial; N15 on C14 axial	1.76
5	O1-C2-N3-C4 10°; C2-N3-C4-C5 -173°; O1-C2-N9-C10 12°; C2-N9-C10-C11 73°; C13-C14-N15-O16 126°; N9 on C10 equatorial; N15 on C14 axial	2.84

O=C(NC1CCCC1)N[C@H]1CCC[C@@H]([N+](=O)[O-])C1:

conformer	shape	ΔE (kcal/mol)
1	O1-C2-N3-C4 -11°; C2-N3-C4-C5 165°; O1-C2-N9-C10 -12°; C2-N9-C10-C11 163°; C13-C14-N15-O16 69°; N9 on C10 equatorial; N15 on C14 equatorial	0.00
2	O1-C2-N3-C4 -10°; C2-N3-C4-C5 80°; O1-C2-N9-C10 -11°; C2-N9-C10-C11 161°; C13-C14-N15-O16 -112°; N9 on C10 equatorial; N15 on C14 equatorial	0.02
3	O1-C2-N3-C4 9°; C2-N3-C4-C5 164°; O1-C2-N9-C10 11°; C2-N9-C10-C11 74°; C13-C14-N15-O16 75°; N9 on C10 equatorial; N15 on C14 equatorial	0.25
4	O1-C2-N3-C4 -174°; C2-N3-C4-C5 160°; O1-C2-N9-C10 -13°; C2-N9-C10-C11 160°; C13-C14-N15-O16 68°; N9 on C10 equatorial; N15 on C14 equatorial	1.01
5	O1-C2-N3-C4 165°; C2-N3-C4-C5 88°; O1-C2-N9-C10 9°; C2-N9-C10-C11 155°; C13-C14-N15-O16 64°; N9 on C10 equatorial; N15 on C14 equatorial	1.39

O=C(NC1CCCC1)N[C@H]1CCCN[C@H]2CCS[C@@H]3CCCN[C@]321:

conformer	shape	ΔE (kcal/mol)
1	O1-C2-N3-C4 -14°; C2-N3-C4-C5 -78°; O1-C2-N9-C10 -7°; C2-N9-C10-C11 105°; hydrogen bond N9-H···N23 2.09 Å; hydrogen bond N23-H···N14 2.10 Å	0.00
2	O1-C2-N3-C4 -11°; C2-N3-C4-C5 -161°; O1-C2-N9-C10 -6°; C2-N9-C10-C11 107°; hydrogen bond N9-H···N23 2.09 Å; hydrogen bond N23-H···N14 2.10 Å	0.16
3	O1-C2-N3-C4 -14°; C2-N3-C4-C5 -74°; O1-C2-N9-C10 -8°; C2-N9-C10-C11 107°; hydrogen bond N9-H···N23 2.08 Å; hydrogen bond N23-H···N14 2.10 Å	0.20
4	O1-C2-N3-C4 -159°; C2-N3-C4-C5 177°; O1-C2-N9-C10 -4°; C2-N9-C10-C11 101°; hydrogen bond N9-H···N23 2.10 Å; hydrogen bond N23-H···N14 2.10 Å	0.42
5	O1-C2-N3-C4 -13°; C2-N3-C4-C5 -73°; O1-C2-N9-C10 -169°; C2-N9-C10-C11 77°; hydrogen bond N23-H···N14 2.09 Å	1.10